Computed isomers (isolated molecules, 298.15 K)

C8H15NO2S (±0.9 kJ/mol)

| isomer | relative enthalpy (kJ/mol) |
| --- | --- |
| C=C(CO/C=C/N(C)C)[S@@](C)=O | 1.6 |
| C=C(CO/C=C\N(C)C)[S@@](C)=O | 0.0 |

C9H8BrF (±2 kJ/mol)

| isomer | relative enthalpy (kJ/mol) |
| --- | --- |
| Fc1ccc([C@@H]2C[C@H]2Br)cc1 | 46.4 |
| FCc1cccc(/C=C/Br)c1 | 19.6 |
| FC/C=C/c1cccc(Br)c1 | 15.5 |
| C/C(=C\Br)c1ccc(F)cc1 | 2.0 |
| Fc1ccc(/C=C/CBr)cc1 | 1.0 |
| Fc1cccc(/C=C/CBr)c1 | 0.0 |

C10H17N (±2 kJ/mol)

| isomer | relative enthalpy (kJ/mol) |
| --- | --- |
| NC/C=C(/C1CCC1)C1CC1 | 253.8 |
| NC/C(=C/C1CCC1)C1CC1 | 250.1 |
| C=C(C)/C(=C/N(C)C)C1CC1 | 246.3 |
| C#CC[C@@H]1CC[C@@H](N(C)C)C1 | 233.2 |
| CC#C[C@@H]1CC[C@H](N(C)C)C1 | 219.9 |
| CC(C)(C)[C@@H]1CC[C@H]1CC#N | 84.8 |
| CC(C)(C)[C@@H]1CC[C@H](C#N)C1 | 17.7 |
| CC[C@H]1CC[C@H](CC#N)CC1 | 0.0 |

C8H18N2O2S (±1 kJ/mol)

| isomer | relative enthalpy (kJ/mol) |
| --- | --- |
| N[C@@H]1C[C@H](NOCCO)CCCS1 | 3.7 |
| N[C@@H]1C[C@@H](NOCCO)CCCS1 | 0.0 |

C7H11ClO2 (±0.8 kJ/mol)

| isomer | relative enthalpy (kJ/mol) |
| --- | --- |
| O=C(O)C[C@@H]1CC[C@@H]1CCl | 8.7 |
| O=C(O)C[C@@H]1CC[C@H]1CCl | 0.0 |

C7H11NO3S (±0.9 kJ/mol)

| isomer | relative enthalpy (kJ/mol) |
| --- | --- |
| C=C[C@@H](N/C=C/C=O)S(C)(=O)=O | 26.4 |
| C=C[C@@H](N/C=C\C=O)S(C)(=O)=O | 0.0 |